## Reaction enthalpies from bond strengths, calculated (isolated molecules, 298.15 K, bond dissociation enthalpies in kcal/mol, from a machine-learned potential, ±0.5 kcal/mol)

N#CC1CCCC1[N+](=O)[O-] + C -> CC1CCCC1C#N + O=[NH+][O-]; broken C-N in N#CC1CCCC1[N+](=O)[O-] 58.4, C-H in C 104.7; formed C-C in CC1CCCC1C#N 88.2, N-H in O=[NH+][O-] 70.4; ΔH 163.1 - 158.6 = 4.5 kcal/mol

NC(=O)C1CCCC1Br + Cl -> NC(=O)C1CCCC1Cl + Br; broken C-Br in NC(=O)C1CCCC1Br 69.7, Cl-H in Cl 103.0; formed C-Cl in NC(=O)C1CCCC1Cl 83.7, Br-H in Br 87.2; ΔH 172.7 - 170.9 = 1.8 kcal/mol